Conformers (calculated, isolated molecules, atoms numbered as in the SMILES, hydrogens last, ±0.004 eV)

C1=C([C@H]2CO2)[C@H](Cc2ccccc2)CC1:

| conformer | shape | ΔE (eV) |
| --- | --- | --- |
| 1 | C1-C2-C3-C4 158°; C2-C6-C7-C8 -61°; C6-C7-C8-C9 -95° | 0.000 |
| 2 | C1-C2-C3-C4 142°; C2-C6-C7-C8 178°; C6-C7-C8-C9 105° | 0.031 |
| 3 | C1-C2-C3-C4 -63°; C2-C6-C7-C8 62°; C6-C7-C8-C9 63° | 0.043 |
| 4 | C1-C2-C3-C4 -74°; C2-C6-C7-C8 69°; C6-C7-C8-C9 -119° | 0.062 |
| 5 | C1-C2-C3-C4 -70°; C2-C6-C7-C8 176°; C6-C7-C8-C9 102° | 0.070 |

O=C(O)/C=C\[C@H](O)c1ccc(F)cc1:

| conformer | shape | ΔE (eV) |
| --- | --- | --- |
| 1 | O1-C2-O3-H15 0°; O1-C2-C4-C5 15°; C4-C5-C6-O7 -72°; C5-C6-O7-H19 72°; C5-C6-C8-C9 -63°; hydrogen bond O7-H···O1 1.99 Å | 0.000 |
| 2 | O1-C2-O3-H15 0°; O1-C2-C4-C5 -8°; C4-C5-C6-O7 -144°; C5-C6-O7-H19 -179°; C5-C6-C8-C9 -102° | 0.010 |
| 3 | O1-C2-O3-H15 -1°; O1-C2-C4-C5 16°; C4-C5-C6-O7 27°; C5-C6-O7-H19 -55°; C5-C6-C8-C9 -123°; hydrogen bond O7-H···O1 1.82 Å | 0.055 |
| 4 | O1-C2-O3-H15 0°; O1-C2-C4-C5 2°; C4-C5-C6-O7 35°; C5-C6-O7-H19 -50°; C5-C6-C8-C9 -80°; hydrogen bond O7-H···O1 1.77 Å | 0.058 |
| 5 | O1-C2-O3-H15 0°; O1-C2-C4-C5 -10°; C4-C5-C6-O7 53°; C5-C6-O7-H19 -64°; C5-C6-C8-C9 -33°; hydrogen bond O7-H···O1 1.83 Å | 0.062 |

CC(=O)N[C@H]1CC[C@H]([C@@H](Nc2cc(C)cnn2)Sc2nc[nH]n2)C1:

| conformer | shape | ΔE (eV) |
| --- | --- | --- |
| 1 | C1-C2-N4-C5 176°; C2-N4-C5-C6 71°; C7-C8-C9-N10 59°; C8-C9-N10-C11 -160°; C9-N10-C11-C12 -162°; hydrogen bond N10-H···N20 2.20 Å | 0.000 |
| 2 | C1-C2-N4-C5 -180°; C2-N4-C5-C6 77°; C7-C8-C9-N10 171°; C8-C9-N10-C11 -175°; C9-N10-C11-C12 20° | 0.082 |
| 3 | C1-C2-N4-C5 179°; C2-N4-C5-C6 168°; C7-C8-C9-N10 57°; C8-C9-N10-C11 -173°; C9-N10-C11-C12 20° | 0.099 |
| 4 | C1-C2-N4-C5 -179°; C2-N4-C5-C6 166°; C7-C8-C9-N10 58°; C8-C9-N10-C11 -174°; C9-N10-C11-C12 19° | 0.100 |
| 5 | C1-C2-N4-C5 179°; C2-N4-C5-C6 -65°; C7-C8-C9-N10 -60°; C8-C9-N10-C11 -96°; C9-N10-C11-C12 -36° | 0.116 |

CC(=O)N[C@H]1CC[C@@H]([C@H](Nc2cc(C)cnn2)Sc2nc[nH]n2)C1:

| conformer | shape | ΔE (eV) |
| --- | --- | --- |
| 1 | C1-C2-N4-C5 -179°; C2-N4-C5-C6 76°; C7-C8-C9-N10 56°; C8-C9-N10-C11 158°; C9-N10-C11-C12 -15°; hydrogen bond N10-H···N20 2.19 Å | 0.000 |
| 2 | C1-C2-N4-C5 180°; C2-N4-C5-C6 -66°; C7-C8-C9-N10 59°; C8-C9-N10-C11 145°; C9-N10-C11-C12 -171°; hydrogen bond N10-H···O3 1.96 Å | 0.023 |
| 3 | C1-C2-N4-C5 175°; C2-N4-C5-C6 163°; C7-C8-C9-N10 -178°; C8-C9-N10-C11 174°; C9-N10-C11-C12 -21° | 0.050 |
| 4 | C1-C2-N4-C5 -176°; C2-N4-C5-C6 85°; C7-C8-C9-N10 53°; C8-C9-N10-C11 168°; C9-N10-C11-C12 -16° | 0.070 |
| 5 | C1-C2-N4-C5 -177°; C2-N4-C5-C6 79°; C7-C8-C9-N10 -176°; C8-C9-N10-C11 92°; C9-N10-C11-C12 163° | 0.112 |